# Calculated tautomers (gas phase, 298.15 K, ±0.5 kcal/mol)

| tautomer A | tautomer B | ΔH (A to B) (kcal/mol) | ΔG (A to B) (kcal/mol) | B at equilibrium (%) |
| --- | --- | --- | --- | --- |
| CC(O)=C1CC(Br)CCC1=O | CC(=O)C1CC(Br)CCC1=O | 1.7 | 0.9 | 18 |
| C=C(O)C1=C(O)CCC(Br)C1 | CC(=O)C1CC(Br)CCC1=O | -14.8 | -15.7 | >99 |
| CC(=O)C1CC(Br)CC=C1O | CC(=O)C1CC(Br)CCC1=O | -9.6 | -10.1 | >99 |
| C=C(O)C1CC(Br)CCC1=O | CC(=O)C1CC(Br)CCC1=O | -11.1 | -12.0 | >99 |
| C#CC=C(O)NCOC | C#CCC(=O)NCOC | -17.3 | -17.8 | >99 |
| C#CCC(O)=NCOC | C#CCC(=O)NCOC | -14.4 | -14.8 | >99 |
| NCC1=NC(=Cc2ccccc2)NC(=S)C1 | NCc1cc(S)nc(Cc2ccccc2)n1 | -13.1 | -12.8 | >99 |
| NCC1=CC(S)=NC(=Cc2ccccc2)N1 | NCc1cc(S)nc(Cc2ccccc2)n1 | -16.5 | -16.5 | >99 |
| NCc1cc(=S)[nH]c(Cc2ccccc2)n1 | NCc1cc(S)nc(Cc2ccccc2)n1 | 1.1 | 0.7 | 23 |
| NCC1=NC(=Cc2ccccc2)NC(S)=C1 | NCc1cc(S)nc(Cc2ccccc2)n1 | -21.4 | -20.4 | >99 |
| NN1CC(F)C=C1O | NN1CC(F)CC1=O | -21.4 | -22.2 | >99 |
| O=NC(CBr)c1ccc([N+](=O)[O-])cc1 | O=[N+]([O-])c1ccc(C(CBr)=NO)cc1 | -18.7 | -17.9 | >99 |
| C=C(O)OCC(O)CC#N | CC(=O)OCC(O)CC#N | -27.0 | -27.8 | >99 |
| C#CC(CS(C)(=O)=O)OC(=C)O | C#CC(CS(C)(=O)=O)OC(C)=O | -24.7 | -25.2 | >99 |
| O=[N+]([O-])c1ccc(CCC=CO)cc1 | O=CCCCc1ccc([N+](=O)[O-])cc1 | -8.0 | -8.4 | >99 |
| CSC=CC1=CC=CC(=O)C1 | CSC=Cc1cccc(O)c1 | -14.5 | -14.0 | >99 |
| CSc1nc(SC)c([Si](C)(C)CNO)[nH]1 | CSc1nc([Si](C)(C)CNO)c(SC)[nH]1 | 2.7 | 3.6 | <1 |
| CC(CN=O)Oc1cccc2nnccc12 | CC(C=NO)Oc1cccc2nnccc12 | -16.1 | -15.8 | >99 |